Effects of one substituent (calculated, isolated molecules, 298.15 K, from a machine-learned potential, ±0.5 kcal/mol)

**Bond dissociation enthalpy**

substituent: molecule | product | bond dissociation enthalpy (kcal/mol)
amino: Nc1cccc(C(=O)OCBr)c1 | Nc1[c]c(C(=O)OCBr)ccc1 + [H] | 112.8
isopropyl: CC(C)c1cccc(C(=O)OCBr)c1 | CC(C)c1[c]c(C(=O)OCBr)ccc1 + [H] | 113.0
vinyl: C=Cc1cccc(C(=O)OCBr)c1 | C=Cc1[c]c(C(=O)OCBr)ccc1 + [H] | 113.2
phenyl: O=C(OCBr)c1cccc(-c2ccccc2)c1 | O=C(OCBr)c1[c]c(-c2ccccc2)ccc1 + [H] | 113.6
cyclopropyl: O=C(OCBr)c1cccc(C2CC2)c1 | O=C(OCBr)c1[c]c(C2CC2)ccc1 + [H] | 113.9
acetamido: CC(=O)Nc1cccc(C(=O)OCBr)c1 | CC(=O)Nc1[c]c(C(=O)OCBr)ccc1 + [H] | 114.0
methoxy: COc1cccc(C(=O)OCBr)c1 | COc1[c]c(C(=O)OCBr)ccc1 + [H] | 114.0
benzyl: O=C(OCBr)c1cccc(Cc2ccccc2)c1 | O=C(OCBr)c1[c]c(Cc2ccccc2)ccc1 + [H] | 114.2
methylthio: CSc1cccc(C(=O)OCBr)c1 | CSc1[c]c(C(=O)OCBr)ccc1 + [H] | 114.3
ethyl: CCc1cccc(C(=O)OCBr)c1 | CCc1[c]c(C(=O)OCBr)ccc1 + [H] | 114.7
aminomethyl: NCc1cccc(C(=O)OCBr)c1 | NCc1[c]c(C(=O)OCBr)ccc1 + [H] | 114.7
methyl: Cc1cccc(C(=O)OCBr)c1 | Cc1[c]c(C(=O)OCBr)ccc1 + [H] | 114.7
hydroxy: O=C(OCBr)c1cccc(O)c1 | O=C(OCBr)c1[c]c(O)ccc1 + [H] | 114.8
H: O=C(OCBr)c1ccccc1 | O=C(OCBr)c1[c]cccc1 + [H] | 114.9
trifluoromethyl: O=C(OCBr)c1cccc(C(F)(F)F)c1 | O=C(OCBr)c1[c]c(C(F)(F)F)ccc1 + [H] | 115.3
chloro: O=C(OCBr)c1cccc(Cl)c1 | O=C(OCBr)c1[c]c(Cl)ccc1 + [H] | 115.6
cyano: N#Cc1cccc(C(=O)OCBr)c1 | N#Cc1[c]c(C(=O)OCBr)ccc1 + [H] | 115.7
formyl: O=Cc1cccc(C(=O)OCBr)c1 | O=Cc1[c]c(C(=O)OCBr)ccc1 + [H] | 116.1
acetoxy: CC(=O)Oc1cccc(C(=O)OCBr)c1 | CC(=O)Oc1[c]c(C(=O)OCBr)ccc1 + [H] | 117.1
fluoro: O=C(OCBr)c1cccc(F)c1 | O=C(OCBr)c1[c]c(F)ccc1 + [H] | 117.7

substituent: molecule | product | bond dissociation enthalpy (kcal/mol)
dimethylamino: CN(C)c1cccc2cc[nH]c12 | CN(C)c1c[c]cc2cc[nH]c12 + [H] | 112.6
methoxy: COc1cccc2cc[nH]c12 | COc1c[c]cc2cc[nH]c12 + [H] | 112.7
isopropyl: CC(C)c1cccc2cc[nH]c12 | CC(C)c1c[c]cc2cc[nH]c12 + [H] | 112.8
tert-butyl: CC(C)(C)c1cccc2cc[nH]c12 | CC(C)(C)c1c[c]cc2cc[nH]c12 + [H] | 112.8
cyclopropyl: c1cc(C2CC2)c2[nH]ccc2c1 | [c]1cc(C2CC2)c2[nH]ccc2c1 + [H] | 112.9
ethyl: CCc1cccc2cc[nH]c12 | CCc1c[c]cc2cc[nH]c12 + [H] | 112.9
aminomethyl: NCc1cccc2cc[nH]c12 | NCc1c[c]cc2cc[nH]c12 + [H] | 112.9
methylthio: CSc1cccc2cc[nH]c12 | CSc1c[c]cc2cc[nH]c12 + [H] | 112.9
hydroxy: Oc1cccc2cc[nH]c12 | Oc1c[c]cc2cc[nH]c12 + [H] | 113.0
phenyl: c1ccc(-c2cccc3cc[nH]c23)cc1 | [c]1cc(-c2ccccc2)c2[nH]ccc2c1 + [H] | 113.0
bromo: Brc1cccc2cc[nH]c12 | Brc1c[c]cc2cc[nH]c12 + [H] | 113.1
ethynyl: C#Cc1cccc2cc[nH]c12 | C#Cc1c[c]cc2cc[nH]c12 + [H] | 113.2
fluoro: Fc1cccc2cc[nH]c12 | Fc1c[c]cc2cc[nH]c12 + [H] | 113.3
acetoxy: CC(=O)Oc1cccc2cc[nH]c12 | CC(=O)Oc1c[c]cc2cc[nH]c12 + [H] | 113.3
acetamido: CC(=O)Nc1cccc2cc[nH]c12 | CC(=O)Nc1c[c]cc2cc[nH]c12 + [H] | 113.3
carboxy: O=C(O)c1cccc2cc[nH]c12 | O=C(O)c1c[c]cc2cc[nH]c12 + [H] | 113.4
methylsulfonyl: CS(=O)(=O)c1cccc2cc[nH]c12 | CS(=O)(=O)c1c[c]cc2cc[nH]c12 + [H] | 113.6
cyano: N#Cc1cccc2cc[nH]c12 | N#Cc1c[c]cc2cc[nH]c12 + [H] | 113.7
trifluoromethyl: FC(F)(F)c1cccc2cc[nH]c12 | FC(F)(F)c1c[c]cc2cc[nH]c12 + [H] | 113.7
nitro: O=[N+]([O-])c1cccc2cc[nH]c12 | O=[N+]([O-])c1c[c]cc2cc[nH]c12 + [H] | 113.9

**Deprotonation enthalpy**

substituent: molecule | product | deprotonation enthalpy (kcal/mol)
carboxy: O=C(O)CNc1ccccc1 | O=C(O)C[N-]c1ccccc1 | 343.8
methylsulfonyl: CS(=O)(=O)CNc1ccccc1 | CS(=O)(=O)C[N-]c1ccccc1 | 348.4
cyano: N#CCNc1ccccc1 | N#CC[N-]c1ccccc1 | 350.6
carbamoyl: NC(=O)CNc1ccccc1 | NC(=O)C[N-]c1ccccc1 | 352.4
hydroxymethyl: OCCNc1ccccc1 | OCC[N-]c1ccccc1 | 355.2
formyl: O=CCNc1ccccc1 | O=CC[N-]c1ccccc1 | 356.3
mercapto: SCNc1ccccc1 | SC[N-]c1ccccc1 | 356.8
fluoro: FCNc1ccccc1 | FC[N-]c1ccccc1 | 357.6
hydroxy: OCNc1ccccc1 | OC[N-]c1ccccc1 | 358.6
ethynyl: C#CCNc1ccccc1 | C#CC[N-]c1ccccc1 | 359.7
tert-butyl: CC(C)(C)CNc1ccccc1 | CC(C)(C)C[N-]c1ccccc1 | 360.7
methoxycarbonyl: COC(=O)CNc1ccccc1 | COC(=O)C[N-]c1ccccc1 | 361.2
dimethylamino: CN(C)CNc1ccccc1 | CN(C)C[N-]c1ccccc1 | 361.2
benzyl: c1ccc(CCNc2ccccc2)cc1 | c1ccc(CC[N-]c2ccccc2)cc1 | 361.6
amino: NCNc1ccccc1 | NC[N-]c1ccccc1 | 361.8
isopropyl: CC(C)CNc1ccccc1 | CC(C)C[N-]c1ccccc1 | 362.5
cyclopropyl: c1ccc(NCC2CC2)cc1 | c1ccc([N-]CC2CC2)cc1 | 362.6
ethyl: CCCNc1ccccc1 | CCC[N-]c1ccccc1 | 363.2
methyl: CCNc1ccccc1 | CC[N-]c1ccccc1 | 364.2
H: CNc1ccccc1 | C[N-]c1ccccc1 | 365.5